Computed bond dissociation enthalpy by substituent (isolated molecules, 298.15 K, ±0.6 kcal/mol):

substituent: molecule | product | bond dissociation enthalpy (kcal/mol)
dimethylamino: CN(C)CC(=O)C(=O)CCc1ccccc1 | CN(C)[CH]C(=O)C(=O)CCc1ccccc1 + [H] | 71.9
cyano: N#CCC(=O)C(=O)CCc1ccccc1 | N#C[CH]C(=O)C(=O)CCc1ccccc1 + [H] | 89.6
H: CC(=O)C(=O)CCc1ccccc1 | [CH2]C(=O)C(=O)CCc1ccccc1 + [H] | 95.2
aminomethyl: NCCC(=O)C(=O)CCc1ccccc1 | NC[CH]C(=O)C(=O)CCc1ccccc1 + [H] | 91.9
2-thienyl: O=C(CCc1ccccc1)C(=O)Cc1cccs1 | O=C([CH]c1cccs1)C(=O)CCc1ccccc1 + [H] | 78.0
acetamido: CC(=O)NCC(=O)C(=O)CCc1ccccc1 | CC(=O)N[CH]C(=O)C(=O)CCc1ccccc1 + [H] | 79.1

ethyl: CCc1nc2ccc(NC(C)=O)cc2[nH]1 | CCc1nc2c[c]c(NC(C)=O)cc2[nH]1 + [H] | 112.9
bromo: CC(=O)Nc1ccc2nc(Br)[nH]c2c1 | CC(=O)Nc1[c]cc2nc(Br)[nH]c2c1 + [H] | 113.4
methylthio: CSc1nc2ccc(NC(C)=O)cc2[nH]1 | CSc1nc2c[c]c(NC(C)=O)cc2[nH]1 + [H] | 113.3
methoxycarbonyl: COC(=O)c1nc2ccc(NC(C)=O)cc2[nH]1 | COC(=O)c1nc2c[c]c(NC(C)=O)cc2[nH]1 + [H] | 113.3
cyclopropyl: CC(=O)Nc1ccc2nc(C3CC3)[nH]c2c1 | CC(=O)Nc1[c]cc2nc(C3CC3)[nH]c2c1 + [H] | 113.2
acetoxy: CC(=O)Nc1ccc2nc(OC(C)=O)[nH]c2c1 | CC(=O)Nc1[c]cc2nc(OC(C)=O)[nH]c2c1 + [H] | 113.3
trifluoromethyl: CC(=O)Nc1ccc2nc(C(F)(F)F)[nH]c2c1 | CC(=O)Nc1[c]cc2nc(C(F)(F)F)[nH]c2c1 + [H] | 113.4
carboxy: CC(=O)Nc1ccc2nc(C(=O)O)[nH]c2c1 | CC(=O)Nc1[c]cc2nc(C(=O)O)[nH]c2c1 + [H] | 113.5

carbamoyl: NC(=O)c1c[nH]c2cc(C(=O)O)ccc12 | NC(=O)C1=C[N]c2cc(C(=O)O)ccc21 + [H] | 94.6
methylsulfonyl: CS(=O)(=O)c1c[nH]c2cc(C(=O)O)ccc12 | CS(=O)(=O)C1=C[N]c2cc(C(=O)O)ccc21 + [H] | 98.1
vinyl: C=Cc1c[nH]c2cc(C(=O)O)ccc12 | C=CC1=C[N]c2cc(C(=O)O)ccc21 + [H] | 87.4
ethyl: CCc1c[nH]c2cc(C(=O)O)ccc12 | CCC1=C[N]c2cc(C(=O)O)ccc21 + [H] | 91.4
bromo: O=C(O)c1ccc2c(Br)c[nH]c2c1 | O=C(O)c1ccc2c(c1)[N]C=C2Br + [H] | 90.6
ethynyl: C#Cc1c[nH]c2cc(C(=O)O)ccc12 | C#CC1=C[N]c2cc(C(=O)O)ccc21 + [H] | 90.1
mercapto: O=C(O)c1ccc2c(S)c[nH]c2c1 | O=C(O)c1ccc2c(c1)[N]C=C2S + [H] | 87.9
methyl: Cc1c[nH]c2cc(C(=O)O)ccc12 | CC1=C[N]c2cc(C(=O)O)ccc21 + [H] | 91.4